**Computed effects of one substituent (gas phase, 298.15 K, from a machine-learned potential, ±0.6 kcal/mol)**

**Bond dissociation enthalpy**

substituent	molecule	product	bond dissociation enthalpy (kcal/mol)
aminomethyl	C=CCC(=O)Nc1cccc(CN)c1	C=CCC(=O)Nc1c[c]cc(CN)c1 + [H]	112.5
methyl	C=CCC(=O)Nc1cccc(C)c1	C=CCC(=O)Nc1c[c]cc(C)c1 + [H]	112.6
mercapto	C=CCC(=O)Nc1cccc(S)c1	C=CCC(=O)Nc1c[c]cc(S)c1 + [H]	112.8
carboxy	C=CCC(=O)Nc1cccc(C(=O)O)c1	C=CCC(=O)Nc1c[c]cc(C(=O)O)c1 + [H]	112.9
cyano	C=CCC(=O)Nc1cccc(C#N)c1	C=CCC(=O)Nc1c[c]cc(C#N)c1 + [H]	113.3

substituent	molecule	product	bond dissociation enthalpy (kcal/mol)
dimethylamino	CN(C)c1ccncn1	CN(C)c1[c]cncn1 + [H]	112.2
methoxy	COc1ccncn1	COc1[c]cncn1 + [H]	115.6
hydroxy	Oc1ccncn1	Oc1[c]cncn1 + [H]	115.9
formyl	O=Cc1ccncn1	O=Cc1[c]cncn1 + [H]	116.1
methylsulfonyl	CS(=O)(=O)c1ccncn1	CS(=O)(=O)c1[c]cncn1 + [H]	116.8

**Deprotonation enthalpy**

substituent	molecule	product	deprotonation enthalpy (kcal/mol)
methylsulfonyl	CS(=O)(=O)CNS(=O)(=O)c1cccc(CO)c1	CS(=O)(=O)C[N-]S(=O)(=O)c1cccc(CO)c1	326.0
carbamoyl	NC(=O)CNS(=O)(=O)c1cccc(CO)c1	NC(=O)C[N-]S(=O)(=O)c1cccc(CO)c1	334.2
methylthio	CSCNS(=O)(=O)c1cccc(CO)c1	CSC[N-]S(=O)(=O)c1cccc(CO)c1	335.7
aminomethyl	NCCNS(=O)(=O)c1cccc(CO)c1	NCC[N-]S(=O)(=O)c1cccc(CO)c1	338.8
tert-butyl	CC(C)(C)CNS(=O)(=O)c1cccc(CO)c1	CC(C)(C)C[N-]S(=O)(=O)c1cccc(CO)c1	339.2